Computed acidities (gas phase, 298.15 K, from a machine-learned potential, ±2 kJ/mol)

NCc1cc(C(=O)O)oc1C=O:

ion formed: atom | deprotonation enthalpy (kJ/mol)
NCc1cc(C(=O)[O-])oc1C=O: O | 1373
[NH-]Cc1cc(C(=O)O)oc1C=O: N | 1560

NCc1cc(C(N)=O)oc1N:

[NH-]c1oc(C(N)=O)cc1CN: N | 1445
[NH-]C(=O)c1cc(CN)c(N)o1: N | 1504

NCc1cc(CO)c(N)o1:

[NH-]c1oc(CN)cc1CO: N | 1477
NCc1cc(C[O-])c(N)o1: O | 1516
[NH-]Cc1cc(CO)c(N)o1: N | 1641

Nc1cc(C2CC2)oc1C1CC1:

[NH-]c1cc(C2CC2)oc1C1CC1: N | 1563